Calculated positions (Å) and forces (kcal/mol/Å, ±0.2), one bond to hydrogen stretched or pressed. Atoms in the order of the SMILES, hydrogens last

| molecule | bond | relaxed length (Å) | length (Å) | force on H, away from its neighbour (kcal/mol/Å) | energy above the relaxed shape (kcal/mol) |
| --- | --- | --- | --- | --- | --- |
| N[C@H]1CCC=C[C@@H]1Cl | C6–H17 | 1.082 | 1.298 | -95.9 | 12.7 |
| C/C=C/C=C\C=C/Cc1ccccc1 | C8–H24 | 1.089 | 0.958 | 148.1 | 8.5 |
| Nc1ccc([C@H]2C[C@H]2N)cc1 | C10–H22 | 1.082 | 0.994 | 89.9 | 3.6 |
| CP(C)/C=C\C=C\C(N)=O | C3–H16 | 1.090 | 1.417 | -101.0 | 22.5 |
| CS/C(C[S@](C)=O)=N\O | C6–H17 | 1.088 | 1.000 | 86.9 | 3.5 |
| CC/C=C(\CC)C1CC1 | C6–H18 | 1.089 | 1.416 | -104.3 | 23.1 |

N[C@H]1CCC=C[C@@H]1Cl

| atom | x (Å) | y (Å) | z (Å) | Fx (kcal/mol/Å) | Fy (kcal/mol/Å) | Fz (kcal/mol/Å) |
| --- | --- | --- | --- | --- | --- | --- |
| N1 | 1.413 | 0.996 | 1.532 | -0.1 | 1.0 | -0.6 |
| C2 | 0.792 | 0.301 | 0.413 | 1.0 | -1.2 | -0.2 |
| C3 | -0.095 | -0.824 | 0.923 | 0.5 | -1.4 | -0.1 |
| C4 | -0.679 | -1.620 | -0.238 | 1.0 | 0.9 | 1.5 |
| C5 | -1.223 | -0.714 | -1.302 | -3.4 | 3.1 | -5.2 |
| C6 | -0.960 | 0.593 | -1.356 | -34.6 | 48.0 | -61.8 |
| C7 | -0.073 | 1.276 | -0.364 | -2.1 | 4.7 | -3.8 |
| Cl8 | 0.983 | 2.459 | -1.232 | 0.3 | -0.3 | 0.8 |
| H9 | 1.992 | 1.753 | 1.188 | -0.2 | -0.3 | 0.1 |
| H10 | 2.021 | 0.366 | 2.037 | 0.0 | -0.4 | 0.1 |
| H11 | 1.519 | -0.121 | -0.294 | -0.2 | 0.1 | 0.1 |
| H12 | -0.895 | -0.389 | 1.525 | -0.4 | 0.2 | 0.3 |
| H13 | 0.486 | -1.474 | 1.581 | -0.2 | 0.3 | -0.3 |
| H14 | -1.469 | -2.284 | 0.117 | -0.2 | 0.3 | -0.2 |
| H15 | 0.087 | -2.268 | -0.676 | 0.2 | -0.1 | -0.1 |
| H16 | -1.866 | -1.149 | -2.057 | 0.2 | -0.1 | 0.5 |
| H17 | -1.478 | 1.335 | -2.286 | 38.3 | -54.6 | 68.9 |
| H18 | -0.643 | 1.886 | 0.335 | -0.1 | 0.0 | -0.1 |

C/C=C/C=C\C=C/Cc1ccccc1

| atom | x (Å) | y (Å) | z (Å) | Fx (kcal/mol/Å) | Fy (kcal/mol/Å) | Fz (kcal/mol/Å) |
| --- | --- | --- | --- | --- | --- | --- |
| C1 | -4.671 | 3.092 | -2.163 | 0.2 | 0.0 | -0.4 |
| C2 | -3.455 | 2.314 | -2.540 | 0.2 | 0.0 | 0.5 |
| C3 | -2.467 | 1.984 | -1.694 | -0.2 | -0.2 | -0.1 |
| C4 | -1.303 | 1.226 | -2.109 | -0.6 | 0.4 | -0.6 |
| C5 | -0.264 | 0.851 | -1.332 | 1.0 | -0.2 | 0.7 |
| C6 | -0.126 | 1.130 | 0.084 | 0.2 | -0.3 | 0.2 |
| C7 | 0.912 | 0.775 | 0.862 | -0.3 | 0.9 | 3.0 |
| C8 | 2.140 | 0.022 | 0.439 | 0.3 | 22.4 | 138.9 |
| C9 | 2.249 | -1.300 | 1.160 | 0.4 | 0.4 | 2.0 |
| C10 | 3.119 | -1.463 | 2.234 | 0.5 | -0.5 | 0.8 |
| C11 | 3.203 | -2.680 | 2.905 | 0.4 | 0.9 | 0.0 |
| C12 | 2.415 | -3.751 | 2.504 | -0.6 | -0.5 | -0.3 |
| C13 | 1.539 | -3.598 | 1.433 | 0.3 | -0.2 | 0.2 |
| C14 | 1.455 | -2.380 | 0.771 | 0.0 | 0.2 | -0.5 |
| H15 | -4.653 | 3.368 | -1.110 | 0.1 | -0.1 | 0.1 |
| H16 | -5.578 | 2.515 | -2.351 | -0.1 | 0.1 | 0.1 |
| H17 | -4.749 | 4.006 | -2.755 | 0.0 | -0.1 | 0.2 |
| H18 | -3.374 | 1.995 | -3.574 | -0.1 | 0.0 | -0.4 |
| H19 | -2.543 | 2.297 | -0.660 | 0.0 | 0.1 | 0.0 |
| H20 | -1.277 | 0.944 | -3.156 | 0.0 | -0.1 | 0.0 |
| H21 | 0.530 | 0.291 | -1.810 | 0.5 | -0.2 | 0.1 |
| H22 | -0.935 | 1.668 | 0.562 | 0.0 | -0.1 | 0.0 |
| H23 | 0.870 | 1.034 | 1.914 | -0.4 | 0.1 | -0.4 |
| H24 | 2.140 | -0.127 | -0.507 | -1.0 | -23.2 | -146.3 |
| H25 | 3.024 | 0.621 | 0.668 | -0.3 | 0.4 | 2.3 |
| H26 | 3.741 | -0.633 | 2.545 | -0.1 | -0.3 | -0.1 |
| H27 | 3.886 | -2.789 | 3.736 | -0.1 | -0.2 | -0.1 |
| H28 | 2.483 | -4.699 | 3.019 | -0.1 | 0.1 | 0.0 |
| H29 | 0.924 | -4.427 | 1.114 | -0.1 | 0.1 | 0.1 |
| H30 | 0.765 | -2.261 | -0.056 | -0.2 | 0.1 | 0.0 |

Nc1ccc([C@H]2C[C@H]2N)cc1

| atom | x (Å) | y (Å) | z (Å) | Fx (kcal/mol/Å) | Fy (kcal/mol/Å) | Fz (kcal/mol/Å) |
| --- | --- | --- | --- | --- | --- | --- |
| N1 | -3.389 | -1.931 | -0.268 | -0.6 | 0.1 | 0.1 |
| C2 | -2.276 | -1.122 | -0.021 | -0.3 | -0.5 | 0.1 |
| C3 | -2.054 | 0.033 | -0.773 | 0.2 | 0.3 | 0.0 |
| C4 | -0.914 | 0.798 | -0.569 | 0.3 | 0.0 | 0.3 |
| C5 | 0.041 | 0.438 | 0.385 | -2.1 | -0.4 | -1.2 |
| C6 | 1.247 | 1.286 | 0.599 | -0.3 | -0.1 | 0.0 |
| C7 | 2.593 | 0.650 | 0.848 | 0.5 | 1.0 | 0.9 |
| C8 | 2.316 | 1.356 | -0.455 | 0.3 | 0.3 | -0.5 |
| N9 | 2.130 | 0.656 | -1.696 | 0.7 | 0.2 | 0.0 |
| C10 | -0.188 | -0.719 | 1.128 | -57.5 | 24.5 | -59.7 |
| C11 | -1.327 | -1.490 | 0.934 | -0.8 | 0.8 | -1.2 |
| H12 | -4.172 | -1.439 | -0.668 | 0.4 | -0.2 | 0.2 |
| H13 | -3.677 | -2.484 | 0.523 | 0.1 | 0.1 | -0.3 |
| H14 | -2.774 | 0.327 | -1.526 | -0.1 | -0.1 | -0.1 |
| H15 | -0.753 | 1.684 | -1.167 | 0.0 | 0.4 | -0.4 |
| H16 | 1.060 | 2.214 | 1.124 | 0.1 | -0.2 | -0.1 |
| H17 | 2.633 | -0.429 | 0.805 | 0.1 | -0.8 | 0.0 |
| H18 | 3.257 | 1.110 | 1.565 | -0.3 | -0.2 | -0.3 |
| H19 | 2.784 | 2.323 | -0.582 | 0.0 | -0.1 | 0.0 |
| H20 | 1.424 | -0.062 | -1.597 | -0.3 | -0.4 | 0.0 |
| H21 | 2.987 | 0.204 | -1.986 | -0.5 | 0.2 | 0.2 |
| H22 | 0.477 | -0.995 | 1.814 | 60.1 | -25.2 | 62.0 |
| H23 | -1.481 | -2.386 | 1.521 | 0.1 | 0.1 | 0.0 |

CP(C)/C=C\C=C\C(N)=O

| atom | x (Å) | y (Å) | z (Å) | Fx (kcal/mol/Å) | Fy (kcal/mol/Å) | Fz (kcal/mol/Å) |
| --- | --- | --- | --- | --- | --- | --- |
| C1 | -1.079 | 1.196 | 3.460 | 1.3 | -0.2 | 0.9 |
| P2 | -0.034 | 0.813 | 2.000 | -7.3 | 3.8 | -2.0 |
| C3 | -0.442 | 2.272 | 0.952 | -82.8 | 6.8 | -3.4 |
| C4 | -1.109 | -0.433 | 1.221 | 1.4 | -1.2 | -0.3 |
| C5 | -0.836 | -1.065 | 0.064 | 0.4 | 0.4 | 0.4 |
| C6 | 0.356 | -0.834 | -0.726 | -0.1 | -0.1 | 0.1 |
| C7 | 0.571 | -1.393 | -1.925 | -0.2 | -0.5 | -0.7 |
| C8 | 1.820 | -1.104 | -2.673 | 0.2 | 0.0 | 0.1 |
| N9 | 1.938 | -1.766 | -3.860 | 0.3 | 0.4 | 0.2 |
| O10 | 2.668 | -0.324 | -2.280 | -0.2 | -0.1 | -0.1 |
| H11 | -2.106 | 1.437 | 3.178 | 0.4 | -0.1 | -1.0 |
| H12 | -1.084 | 0.345 | 4.139 | 0.2 | -0.3 | 0.4 |
| H13 | -0.650 | 2.045 | 3.990 | -0.2 | -0.3 | -0.2 |
| H14 | -0.016 | 2.133 | -0.041 | -6.5 | 0.8 | -2.0 |
| H15 | 0.010 | 3.160 | 1.395 | -6.5 | 1.7 | -0.1 |
| H16 | -1.841 | 2.465 | 0.834 | 100.0 | -12.0 | 7.2 |
| H17 | -2.027 | -0.693 | 1.739 | -0.2 | 0.6 | 0.3 |
| H18 | -1.546 | -1.788 | -0.325 | -0.3 | 0.0 | -0.1 |
| H19 | 1.127 | -0.180 | -0.333 | 0.0 | 0.0 | 0.0 |
| H20 | -0.163 | -2.058 | -2.368 | 0.2 | 0.3 | 0.2 |
| H21 | 2.804 | -1.676 | -4.358 | -0.1 | 0.0 | 0.0 |
| H22 | 1.311 | -2.505 | -4.108 | -0.2 | -0.1 | 0.0 |

CS/C(C[S@](C)=O)=N\O

| atom | x (Å) | y (Å) | z (Å) | Fx (kcal/mol/Å) | Fy (kcal/mol/Å) | Fz (kcal/mol/Å) |
| --- | --- | --- | --- | --- | --- | --- |
| C1 | -2.152 | 1.012 | 0.745 | -0.4 | -0.4 | -0.5 |
| S2 | -1.715 | 1.377 | -0.967 | -0.2 | 0.2 | -0.2 |
| C3 | -0.435 | 0.232 | -1.294 | -0.1 | -0.1 | 0.0 |
| C4 | 0.205 | -0.629 | -0.252 | 0.1 | 0.5 | 0.1 |
| S5 | 1.522 | 0.260 | 0.650 | -1.3 | -0.8 | -1.8 |
| C6 | 2.136 | -1.201 | 1.496 | -57.6 | -26.8 | -52.2 |
| O7 | 0.876 | 1.094 | 1.692 | 0.0 | 0.1 | 0.6 |
| N8 | 0.061 | 0.099 | -2.471 | 0.3 | -0.2 | 0.0 |
| O9 | -0.558 | 0.967 | -3.375 | 0.2 | -0.1 | -0.7 |
| H10 | -2.575 | 0.014 | 0.838 | 0.0 | 0.2 | 0.1 |
| H11 | -2.924 | 1.739 | 0.987 | -0.1 | 0.2 | 0.1 |
| H12 | -1.302 | 1.149 | 1.405 | 0.5 | 0.0 | 0.4 |
| H13 | 0.689 | -1.464 | -0.757 | 0.1 | -0.1 | 0.0 |
| H14 | -0.495 | -0.994 | 0.498 | 0.2 | 0.0 | 0.0 |
| H15 | 1.318 | -1.668 | 2.040 | -1.0 | -0.5 | -1.1 |
| H16 | 2.578 | -1.886 | 0.776 | -1.1 | -0.5 | -1.0 |
| H17 | 2.833 | -0.879 | 2.137 | 60.7 | 28.0 | 55.6 |
| H18 | -0.122 | 0.751 | -4.203 | -0.4 | 0.4 | 0.6 |

CC/C=C(\CC)C1CC1

| atom | x (Å) | y (Å) | z (Å) | Fx (kcal/mol/Å) | Fy (kcal/mol/Å) | Fz (kcal/mol/Å) |
| --- | --- | --- | --- | --- | --- | --- |
| C1 | -1.980 | -1.982 | -1.743 | 0.1 | 0.3 | 0.5 |
| C2 | -1.911 | -0.857 | -0.710 | 0.0 | 0.2 | -0.4 |
| C3 | -0.662 | -0.040 | -0.854 | -0.6 | -0.5 | -0.1 |
| C4 | 0.397 | -0.056 | -0.035 | 0.7 | 0.5 | -0.5 |
| C5 | 0.486 | -0.942 | 1.183 | 5.4 | 7.2 | 1.6 |
| C6 | 0.091 | -0.221 | 2.471 | 49.6 | 64.8 | 11.8 |
| C7 | 1.580 | 0.823 | -0.246 | -0.1 | 0.2 | 0.5 |
| C8 | 1.543 | 2.050 | -1.105 | 0.9 | 0.0 | 0.4 |
| C9 | 1.628 | 2.194 | 0.389 | -0.4 | 0.2 | -1.6 |
| H10 | -2.919 | -2.530 | -1.667 | 0.1 | 0.0 | -0.2 |
| H11 | -1.901 | -1.584 | -2.754 | 0.0 | -0.1 | 0.1 |
| H12 | -1.159 | -2.684 | -1.598 | 0.0 | 0.0 | -0.2 |
| H13 | -1.989 | -1.273 | 0.294 | -0.2 | 0.0 | -0.1 |
| H14 | -2.777 | -0.203 | -0.840 | 0.1 | 0.0 | 0.0 |
| H15 | -0.623 | 0.601 | -1.729 | 0.1 | -0.1 | 0.2 |
| H16 | -0.137 | -1.827 | 1.055 | -1.6 | -0.2 | 1.5 |
| H17 | 1.514 | -1.298 | 1.276 | -0.3 | -0.3 | -0.1 |
| H18 | 0.915 | 0.909 | 2.692 | -61.1 | -83.2 | -15.0 |
| H19 | -0.942 | 0.124 | 2.416 | 3.5 | 6.0 | 0.7 |
| H20 | 0.185 | -0.881 | 3.333 | 4.4 | 5.2 | 1.1 |
| H21 | 2.526 | 0.294 | -0.235 | -0.1 | 0.0 | 0.0 |
| H22 | 0.611 | 2.318 | -1.576 | -0.5 | 0.2 | -0.2 |
| H23 | 2.425 | 2.277 | -1.685 | -0.2 | -0.1 | -0.2 |
| H24 | 0.734 | 2.523 | 0.899 | 0.3 | -0.1 | -0.3 |
| H25 | 2.558 | 2.527 | 0.823 | 0.1 | 0.0 | 0.2 |